# Calculated proton affinities (isolated molecules, 298.15 K, machine-learned potential, ±0.02 eV)

## C#CC(N)C(=O)NCCC

{"ion_formed": "C#CC(N)C(=[OH+])NCCC", "atom": "O", "proton_affinity_ev": 9.648}
{"ion_formed": "C#CC([NH3+])C(=O)NCCC", "atom": "N", "proton_affinity_ev": 9.635}

## C#CC(N)C(=O)NCCC=C

{"ion_formed": "C#CC(N)C(=[OH+])NCCC=C", "atom": "O", "proton_affinity_ev": 9.730}
{"ion_formed": "C#CC([NH3+])C(=O)NCCC=C", "atom": "N", "proton_affinity_ev": 9.707}

## C#CC(N)C(=O)NCCO

{"ion_formed": "C#CC(N)C(=[OH+])NCCO", "atom": "O", "proton_affinity_ev": 9.701}
{"ion_formed": "C#CC([NH3+])C(=O)NCCO", "atom": "N", "proton_affinity_ev": 9.670}

## C#CC(N)C(=O)NCCc1ccccc1

{"ion_formed": "C#CC([NH3+])C(=O)NCCc1ccccc1", "atom": "N", "proton_affinity_ev": 9.823}
{"ion_formed": "C#CC(N)C(=[OH+])NCCc1ccccc1", "atom": "O", "proton_affinity_ev": 9.720}